Bond lengths and angles (computed, isolated molecules, atoms numbered as in the SMILES, hydrogens last):

Nc1ccc(/C=C(\B(O)O)C2CC2)cc1:

bond	length (Å)
N1-C2	1.394
C2:C3	1.396
C3:C4	1.389
C4:C5	1.398
C5-C6	1.474
C6=C7	1.348
C7-B8	1.575
B8-O9	1.364
B8-O10	1.365
C7-C11	1.493
C11-C12	1.507
C12-C13	1.505
C5:C14	1.400
C14:C15	1.385
C15:C2	1.398
C13-C11	1.501
N1-H16	1.006
N1-H17	1.006
C3-H18	1.082
C4-H19	1.082
C6-H20	1.087
O9-H21	0.960
O10-H22	0.960
C11-H23	1.082
C12-H24	1.080
C12-H25	1.079
C13-H26	1.079
C13-H27	1.079
C14-H28	1.082
C15-H29	1.082

angle	value (degrees)
N1-C2-C3	120.8
N1-C2-C15	120.6
C3-C2-C15	118.5
C2-C3-C4	120.5
C3-C4-C5	121.4
C4-C5-C6	122.3
C4-C5-C14	117.4
C6-C5-C14	120.2
C5-C6-C7	127.4
C6-C7-B8	125.2
C6-C7-C11	120.2
B8-C7-C11	114.5
C7-B8-O9	126.0
C7-B8-O10	116.9

Nc1ccc(/C=C(/C2CC2)C(F)(F)F)cc1:

bond	length (Å)
N1-C2	1.393
C2:C3	1.397
C3:C4	1.385
C4:C5	1.398
C5-C6	1.467
C6=C7	1.343
C7-C8	1.487
C8-C9	1.510
C9-C10	1.503
C7-C11	1.505
C11-F12	1.340
C11-F13	1.348
C11-F14	1.334
C5:C15	1.398
C15:C16	1.385
C16:C2	1.396
C10-C8	1.499
N1-H17	1.006
N1-H18	1.006
C3-H19	1.082
C4-H20	1.080
C6-H21	1.085
C8-H22	1.081
C9-H23	1.079
C9-H24	1.080
C10-H25	1.079
C10-H26	1.079
C15-H27	1.083
C16-H28	1.082

angle	value (degrees)
N1-C2-C3	120.6
N1-C2-C16	120.7
C3-C2-C16	118.6
C2-C3-C4	120.8
C3-C4-C5	121.1
C4-C5-C6	124.0
C4-C5-C15	117.6
C6-C5-C15	118.3
C5-C6-C7	131.4
C6-C7-C8	122.4
C6-C7-C11	123.8
C8-C7-C11	113.8
C7-C8-C9	118.9
C7-C8-C10	121.1

Nc1ccc(/C=C(\CF)C2CC2)cc1:

bond	length (Å)
N1-C2	1.396
C2:C3	1.395
C3:C4	1.388
C4:C5	1.399
C5-C6	1.468
C6=C7	1.346
C7-C8	1.495
C8-F9	1.403
C7-C10	1.482
C10-C11	1.511
C11-C12	1.498
C5:C13	1.399
C13:C14	1.385
C14:C2	1.397
C12-C10	1.508
N1-H15	1.006
N1-H16	1.006
C3-H17	1.083
C4-H18	1.081
C6-H19	1.086
C8-H20	1.089
C8-H21	1.087
C10-H22	1.081
C11-H23	1.079
C11-H24	1.079
C12-H25	1.079
C12-H26	1.080
C13-H27	1.083
C14-H28	1.083

angle	value (degrees)
N1-C2-C3	120.8
N1-C2-C14	120.6
C3-C2-C14	118.5
C2-C3-C4	120.8
C3-C4-C5	121.1
C4-C5-C6	123.4
C4-C5-C13	117.5
C6-C5-C13	119.1
C5-C6-C7	128.2
C6-C7-C8	121.8
C6-C7-C10	119.9
C8-C7-C10	118.2
C7-C8-F9	110.9
C7-C10-C11	121.6

Nc1ccc(/C=C(/CO)C2CC2)cc1:

bond	length (Å)
N1-C2	1.395
C2:C3	1.396
C3:C4	1.386
C4:C5	1.399
C5-C6	1.466
C6=C7	1.346
C7-C8	1.503
C8-O9	1.426
C7-C10	1.489
C10-C11	1.508
C11-C12	1.502
C5:C13	1.399
C13:C14	1.386
C14:C2	1.397
C12-C10	1.500
N1-H15	1.006
N1-H16	1.006
C3-H17	1.082
C4-H18	1.083
C6-H19	1.087
C8-H20	1.093
C8-H21	1.089
O9-H22	0.960
C10-H23	1.083
C11-H24	1.079
C11-H25	1.080
C12-H26	1.079
C12-H27	1.080
C13-H28	1.080
C14-H29	1.083

angle	value (degrees)
N1-C2-C3	120.7
N1-C2-C14	120.7
C3-C2-C14	118.5
C2-C3-C4	120.3
C3-C4-C5	121.8
C4-C5-C6	118.7
C4-C5-C13	117.4
C6-C5-C13	123.9
C5-C6-C7	129.8
C6-C7-C8	118.7
C6-C7-C10	126.1
C8-C7-C10	115.2
C7-C8-O9	111.6
C7-C10-C11	118.1